Geometry and vibrations (computed, gas phase, Å, at the energy minimum)

**N#CCCO/C=C\[C@@H]1CO1, C7H9NO2**

19
C7H9NO2
N 1.8432 -3.2372 -3.4007
C 1.4458 -2.6398 -2.4945
C 0.9134 -1.8482 -1.3885
C -0.0727 -0.8001 -1.9022
O -0.5971 -0.0469 -0.8269
C 0.2527 0.9050 -0.3432
C 0.1400 1.3931 0.8916
C -0.8452 0.9199 1.8743
C -1.3575 1.8115 2.9177
O -0.3711 0.8310 3.2299
H 1.7397 -1.3628 -0.8692
H 0.4139 -2.5059 -0.6791
H 0.4154 -0.1436 -2.6266
H -0.9194 -1.2802 -2.3846
H 0.9957 1.2695 -1.0445
H 0.8136 2.1828 1.1926
H -1.4645 0.0870 1.5686
H -2.3382 1.6289 3.3377
H -1.0079 2.8360 2.9479

Frequencies (harmonic, cm-1): 23, 54, 65, 97, 128, 173, 281, 320, 356, 374, 420, 513, 570, 699, 770, 788, 839, 850, 937, 956, 959, 983, 1053, 1097, 1103, 1143, 1159, 1170, 1195, 1244, 1279, 1282, 1313, 1344, 1369, 1421, 1470, 1483, 1518, 1530, 1725, 2300, 3041, 3070, 3109, 3117, 3139, 3152, 3170, 3204, 3207
Zero-point energy: 95.2 kcal/mol
Entropy at 298.15 K (vibrations below 60 cm^-1 counted as 60): 428.2 J/(mol K)
Rotational constants (GHz): 4.534, 0.449, 0.433

**CC#C/C=C\Cc1ccco1, C10H10O**

21
C10H10O
C -1.9705 -3.4416 -1.5108
C -0.7620 -2.6314 -1.4042
C 0.2367 -1.9561 -1.3115
C 1.4282 -1.1792 -1.2051
C 1.4494 0.1331 -0.9312
C 0.2344 0.9729 -0.7043
C 0.2454 1.6114 0.6408
C 0.9835 1.4210 1.7631
C 0.4858 2.3499 2.7363
C -0.5133 3.0290 2.1276
O -0.6753 2.5953 0.8465
H -2.2652 -3.8219 -0.5341
H -2.7951 -2.8532 -1.9089
H -1.8071 -4.2910 -2.1712
H 2.3639 -1.7003 -1.3612
H 2.4098 0.6292 -0.8652
H -0.6637 0.3638 -0.8218
H 0.1869 1.7632 -1.4586
H 1.7760 0.7039 1.8832
H 0.8276 2.4895 3.7461
H -1.1755 3.8125 2.4446

Frequencies (harmonic, cm-1): 4, 20, 37, 90, 115, 192, 218, 261, 327, 372, 408, 505, 586, 610, 637, 701, 744, 769, 796, 816, 875, 898, 949, 958, 988, 1027, 1053, 1057, 1058, 1104, 1163, 1164, 1213, 1229, 1254, 1274, 1340, 1417, 1420, 1442, 1482, 1491, 1491, 1552, 1640, 1677, 2296, 3030, 3048, 3077, 3120, 3125, 3163, 3182, 3258, 3269, 3292
Zero-point energy: 106.2 kcal/mol
Entropy at 298.15 K (vibrations below 60 cm^-1 counted as 60): 441.7 J/(mol K)
Rotational constants (GHz): 2.251, 0.486, 0.446

**C(=C(/Cc1ccccc1)C1CC1)/C1CC1, C15H18**

33
C15H18
C -1.7115 0.7602 0.0426
C -0.7091 0.4909 0.8894
C -0.2492 -0.9083 1.2210
C 1.0246 -1.2749 0.4946
C 2.2049 -1.5265 1.1885
C 3.3785 -1.8428 0.5095
C 3.3822 -1.9143 -0.8780
C 2.2063 -1.6664 -1.5815
C 1.0391 -1.3461 -0.8998
C 0.0631 1.5665 1.5672
C 1.3900 2.0166 1.0045
C 0.2065 2.9445 0.9944
C -2.5240 -0.2059 -0.7176
C -2.8958 0.1395 -2.1424
C -3.9423 0.1668 -1.0715
H -1.9637 1.8026 -0.1292
H -0.0724 -0.9768 2.2967
H -1.0257 -1.6343 0.9820
H 2.2072 -1.4671 2.2694
H 4.2874 -2.0299 1.0641
H 4.2916 -2.1593 -1.4080
H 2.2007 -1.7200 -2.6615
H 0.1316 -1.1351 -1.4524
H 0.0311 1.5149 2.6500
H 1.6890 1.5859 0.0605
H 2.1955 2.2145 1.6954
H 0.2033 3.7751 1.6834
H -0.2513 3.1468 0.0382
H -2.3480 -1.2541 -0.5263
H -2.9231 -0.6635 -2.8629
H -2.5402 1.0856 -2.5233
H -4.6844 -0.6164 -1.0634
H -4.2917 1.1313 -0.7334

Frequencies (harmonic, cm-1): 25, 28, 52, 62, 90, 123, 142, 192, 237, 274, 310, 380, 410, 418, 458, 480, 512, 529, 628, 658, 710, 735, 773, 781, 807, 823, 829, 841, 858, 872, 881, 920, 926, 929, 936, 966, 987, 1000, 1003, 1018, 1049, 1050, 1052, 1075, 1076, 1081, 1099, 1129, 1133, 1150, 1172, 1199, 1202, 1204, 1207, 1219, 1224, 1232, 1260, 1306, 1329, 1344, 1367, 1416, 1420, 1471, 1473, 1485, 1493, 1512, 1514, 1532, 1632, 1652, 1721, 3040, 3093, 3128, 3133, 3142, 3144, 3146, 3151, 3168, 3170, 3184, 3184, 3192, 3205, 3229, 3231, 3242, 3243
Zero-point energy: 180.3 kcal/mol
Entropy at 298.15 K (vibrations below 60 cm^-1 counted as 60): 498.4 J/(mol K)
Rotational constants (GHz): 0.835, 0.414, 0.325

**C(=C(\Cc1ccccc1)C1CC1)/C1CC1, C15H18**

33
C15H18
C -0.2182 0.8597 -1.5370
C -0.4999 0.4535 -0.2916
C -1.4053 -0.7296 -0.0529
C -0.6823 -1.8475 0.6611
C -0.9891 -2.1810 1.9778
C -0.2978 -3.1947 2.6363
C 0.7118 -3.8882 1.9809
C 1.0276 -3.5614 0.6646
C 0.3374 -2.5470 0.0136
C 0.0805 1.0674 0.9366
C 0.0784 2.5538 1.1529
C -0.8491 1.6820 1.9517
C 0.7116 1.9313 -1.9320
C 0.3116 2.8571 -3.0578
C 1.3798 1.8319 -3.2817
H -0.7075 0.3458 -2.3615
H -1.7910 -1.0902 -1.0080
H -2.2606 -0.4246 0.5546
H -1.7743 -1.6415 2.4918
H -0.5490 -3.4410 3.6586
H 1.2488 -4.6766 2.4890
H 1.8116 -4.0971 0.1476
H 0.5926 -2.2857 -1.0059
H 0.9173 0.5270 1.3633
H 0.9248 2.9947 1.6579
H -0.3640 3.1652 0.3808
H -1.8987 1.7231 1.6979
H -0.6363 1.5255 2.9981
H 1.3025 2.3674 -1.1419
H -0.6536 2.6859 -3.5109
H 0.6048 3.8931 -2.9840
H 2.4019 2.1686 -3.3607
H 1.1339 0.9733 -3.8893

Frequencies (harmonic, cm-1): 20, 28, 47, 61, 91, 138, 149, 186, 230, 253, 312, 358, 390, 410, 444, 472, 556, 565, 629, 651, 711, 730, 768, 784, 801, 828, 830, 834, 858, 871, 887, 919, 924, 935, 941, 968, 986, 1001, 1003, 1019, 1049, 1050, 1054, 1074, 1083, 1094, 1099, 1132, 1140, 1155, 1171, 1192, 1197, 1204, 1209, 1221, 1224, 1229, 1250, 1310, 1331, 1338, 1363, 1391, 1446, 1472, 1474, 1479, 1489, 1512, 1515, 1531, 1632, 1652, 1715, 3030, 3080, 3114, 3139, 3140, 3142, 3146, 3146, 3168, 3170, 3184, 3193, 3202, 3205, 3226, 3228, 3240, 3242
Zero-point energy: 180.2 kcal/mol
Entropy at 298.15 K (vibrations below 60 cm^-1 counted as 60): 499.0 J/(mol K)
Rotational constants (GHz): 1.052, 0.339, 0.284

**CCOC(=O)CC(C)=O, C6H10O3**

19
C6H10O3
C 1.5751 -1.9868 -2.4098
C 0.7476 -0.7945 -2.0074
O 0.4885 -0.9137 -0.5937
C -0.2244 0.0870 -0.0641
O -0.6342 1.0282 -0.6943
C -0.4266 -0.1305 1.4164
C -1.4470 0.8300 2.0029
C -1.0207 2.2600 2.1738
O -2.5418 0.4293 2.3246
H 2.5147 -2.0067 -1.8619
H 1.0392 -2.9129 -2.2139
H 1.7970 -1.9343 -3.4742
H 1.2652 0.1461 -2.1871
H -0.2056 -0.7586 -2.5314
H 0.5438 -0.0016 1.9004
H -0.7565 -1.1528 1.5837
H -0.1623 2.3077 2.8454
H -1.8401 2.8432 2.5809
H -0.7118 2.6610 1.2097

Frequencies (harmonic, cm-1): 13, 55, 75, 122, 124, 143, 216, 263, 328, 375, 414, 498, 555, 596, 733, 816, 818, 891, 896, 964, 1039, 1054, 1075, 1148, 1185, 1189, 1216, 1281, 1306, 1360, 1397, 1406, 1437, 1454, 1476, 1490, 1496, 1508, 1528, 1780, 1792, 3045, 3054, 3060, 3072, 3115, 3123, 3135, 3136, 3144, 3169
Zero-point energy: 98.0 kcal/mol
Entropy at 298.15 K (vibrations below 60 cm^-1 counted as 60): 426.3 J/(mol K)
Rotational constants (GHz): 4.596, 0.717, 0.678